Computed electron affinities of radicals (gas phase, 298.15 K, machine-learned potential, ±0.03 eV):

radical	anion	electron affinity (eV)
[C]#CCC(CN)C(=O)NCNC(C)=O	[C-]#CCC(CN)C(=O)NCNC(C)=O	3.569
C#CC[C](CN)C(=O)NCNC(C)=O	C#CC[C-](CN)C(=O)NCNC(C)=O	1.931
C#CCC(CN)C(=O)[N]CNC(C)=O	C#CCC(CN)C(=O)[N-]CNC(C)=O	3.555
C#CCC(CN)C(=O)NC[N]C(C)=O	C#CCC(CN)C(=O)NC[N-]C(C)=O	3.111
C#CCC(CN)C(=O)NCNC([CH2])=O	C#CCC(CN)C(=O)NCNC([CH2-])=O	1.937
[CH2]C(=O)c1ccc2nc(N)[nH]c2c1	[CH2-]C(=O)c1ccc2nc(N)[nH]c2c1	1.979
CC(=O)c1ccc2nc([NH])[nH]c2c1	CC(=O)c1ccc2nc([NH-])[nH]c2c1	2.685
CC(=O)c1ccc2c(c1)[N]C(N)=N2	CC(=O)c1ccc2nc(N)[n-]c2c1	3.022
[CH2]C(=O)SCO	[CH2-]C(=O)SCO	2.475